# Isomers (computed, gas phase, 298.15 K)

## C14H15N5OSi (±0.3 kcal/mol)

isomer	enthalpy above the lowest of these (kcal/mol)
C[Si](C)(C)c1nnccc1C#Cc1ncncc1/C=N/O	0.0
C[Si](C)(C)c1nnccc1C#Cc1ncncc1/C=N\O	2.1

## C12H13F3O3 (±0.8 kcal/mol)

isomer	enthalpy above the lowest of these (kcal/mol)
Cc1ccc([C@H](O)CC(=O)COC(F)(F)F)cc1	0.0
COc1ccc([C@H](O)CC(=O)CC(F)(F)F)cc1	7.6